**Computed proton affinities (gas phase, 298.15 K, ±1.8 kJ/mol)**

O=C(CS)CS

ion formed: atom, proton affinity (kJ/mol)
[OH+]=C(CS)CS: O, 828

O=C(CS)C[N+](=O)[O-]

O=[N+]([O-])CC(=[OH+])CS: O, 797
O=C(C[SH2+])C[N+](=O)[O-]: S, 762